**Spiral of single atoms of S, S29, calculated**

Start (Å):
S (-0.57, 1.14, 0.05); S (-1.77, -0.11, 0.02); S (-1.47, -1.99, 0.01); S (0.16, -2.79, -0.10); S (1.95, -2.52, -0.11); S (3.35, -1.10, -0.01); S (3.60, 0.78, -0.00); S (3.10, 2.57, -0.04); S (1.82, 3.81, -0.02); S (0.03, 4.45, 0.04); S (-1.79, 4.35, -0.11); S (-3.48, 3.59, -0.09); S (-4.75, 2.10, 0.00); S (-5.36, 0.35, 0.11); S (-5.37, -1.43, -0.11); S (-4.88, -3.15, -0.00); S (-3.65, -4.76, -0.17); S (-2.03, -5.85, 0.04); S (-0.26, -6.26, -0.10); S (1.67, -6.37, -0.06); S (3.46, -5.76, -0.03); S (4.94, -4.74, -0.05); S (6.13, -3.28, -0.03); S (6.99, -1.51, -0.07); S (7.26, 0.40, -0.00); S (7.15, 2.13, -0.04); S (6.48, 3.99, 0.08); S (5.36, 5.42, -0.14); S (4.12, 6.84, -0.04)

Relaxed: S6, 2 S4, 3 S3 and 3 S2
Energy released: 31.0 eV, ±2%

Heated to 2200 K, 1.5 ps at each temperature: S7, S6, 2 S3 and 5 S2